# Enthalpies of isomers of C2H7BOSi (computed, isolated molecules, 298.15 K, ±0.2 kcal/mol)

isomer: enthalpy above the lowest of these (kcal/mol)
O=CBC[SiH3]: 0.0
O=CCB[SiH3]: 8.6